Proton affinities (calculated, isolated molecules, 298.15 K, ±0.02 eV):

NCC=CC(N)=O

ion formed,atom,proton affinity (eV)
NC(=O)C=CC[NH3+],N,10.058
NCC=CC(N)=[OH+],O,9.456

NCC=CCC(F)(F)F

ion formed,atom,proton affinity (eV)
[NH3+]CC=CCC(F)(F)F,N,9.447